Bonds broken and formed (calculated, gas phase, 298.15 K, bond dissociation enthalpies in kcal/mol, ±0.5 kcal/mol):

N=C(CS)OCB(O)O + CCl → CB(O)O + N=C(CS)OCCl; broken B-C in N=C(CS)OCB(O)O 102.3, C-Cl in CCl 83.6; formed B-C in CB(O)O 105.3, C-Cl in N=C(CS)OCCl 81.7; ΔH 185.9 - 187.0 = -1.1 kcal/mol